# Bond dissociation enthalpies (computed, isolated molecules, 298.15 K, machine-learned potential, ±2 kJ/mol)

## C#CC1CN(N)CCO1

| bond | radicals formed | bond dissociation enthalpy (kJ/mol) |
| --- | --- | --- |
| C-H | [C]#CC1CN(N)CCO1 + hydrogen atom ([H]) | 558.2 |
| C-C | [C]#C + NN1C[CH]OCC1 | 503.2 |
| C-H | C#CC1CN(N)C[CH]O1 + hydrogen atom ([H]) | 407.2 |
| C-H | C#CC1[CH]N(N)CCO1 + hydrogen atom ([H]) | 394.6 |
| C-H | C#CC1CN(N)[CH]CO1 + hydrogen atom ([H]) | 393.9 |
| C-H | C#C[C]1CN(N)CCO1 + hydrogen atom ([H]) | 361.3 |
| N-H | C#CC1CN([NH])CCO1 + hydrogen atom ([H]) | 344.7 |
| N-N | C#CC1C[N]CCO1 + amino radical ([NH2]) | 268.1 |

## NCc1csc(C(F)(F)F)n1

| bond | radicals formed | bond dissociation enthalpy (kJ/mol) |
| --- | --- | --- |
| C-H | NCc1[c]sc(C(F)(F)F)n1 + hydrogen atom ([H]) | 497.6 |
| C-F | NCc1csc([C](F)F)n1 + fluorine atom ([F]) | 488.9 |
| C-C | NCc1cs[c]n1 + F[C](F)F | 441.0 |
| N-H | [NH]Cc1csc(C(F)(F)F)n1 + hydrogen atom ([H]) | 419.9 |
| C-C | [CH2]N + FC(F)(F)c1n[c]cs1 | 419.2 |
| C-H | N[CH]c1csc(C(F)(F)F)n1 + hydrogen atom ([H]) | 335.0 |
| C-N | amino radical ([NH2]) + [CH2]c1csc(C(F)(F)F)n1 | 314.6 |